Computed reaction energies (isolated molecules, 298.15 K, from a machine-learned potential, ±0.03 eV)

| reaction | type | heat of reaction (eV) | Gibbs energy of reaction (eV) | log10 K |
| --- | --- | --- | --- | --- |
| CC(C)(C)CC=NCS(C)(=O)=O + ClCl (chlorine) = CC(C)(C)CC=NCS(=O)(=O)CCl + Cl (hydrogen chloride) | chlorination of a saturated carbon | -0.995 | -0.961 | 16.3 |
| CC(C)(C)CC=NCS(C)(=O)=O + C (methane) = CC(C)(C)C (neopentane) + CC=NCS(C)(=O)=O | exchange of groups with methane | 0.124 | 0.053 | -0.9 |
| CC(C)(C)CC=NCS(C)(=O)=O + C (methane) = CC(C)C (isobutane) + CCC=NCS(C)(=O)=O | exchange of groups with methane | 0.246 | 0.127 | -2.2 |
| CC(C)(C)CC=NCS(C)(=O)=O + ClCl (chlorine) = CC(C)(C)CC=NC(Cl)S(C)(=O)=O + Cl (hydrogen chloride) | chlorination of a saturated carbon | -1.134 | -1.109 | 18.7 |
| CC(C)(C)CC=NC[N+](=O)[O-] + ClCl (chlorine) = CC(C)(CCl)CC=NC[N+](=O)[O-] + Cl (hydrogen chloride) | chlorination of a saturated carbon | -1.246 | -1.213 | 20.5 |
| CC(C)(C)CC=NC[N+](=O)[O-] + ClCl (chlorine) = CC(C)(C)CC=NC(Cl)[N+](=O)[O-] + Cl (hydrogen chloride) | chlorination of a saturated carbon | -1.194 | -1.159 | 19.6 |
| CC(C)(C)CC=NC[N+](=O)[O-] + [H][H] (hydrogen) = CC(C)(C)CCNC[N+](=O)[O-] | hydrogenation of the C=N bond | -1.086 | -0.703 | 11.9 |
| CC(C)(C)CC=NC[N+](=O)[O-] + C (methane) = C=NC[N+](=O)[O-] + CCC(C)(C)C | exchange of groups with methane | 0.462 | 0.345 | -5.8 |
| CC(C)(C)CC=NCc1ccccc1 + ClCl (chlorine) = CC(C)(C)CC=NCc1cccc(Cl)c1 + Cl (hydrogen chloride) | chlorination of the aromatic ring | -1.288 | -1.255 | 21.2 |
| CC(C)(C)CC=NCc1ccccc1 + C (methane) = CC(C)C (isobutane) + CCC=NCc1ccccc1 | exchange of groups with methane | 0.208 | 0.095 | -1.6 |
| CC(C)(C)CC=NCc1ccccc1 + O[N+](=O)[O-] (nitric acid) = CC(C)(C)CC=NCc1ccccc1[N+](=O)[O-] + O (water) | nitration of the aromatic ring with nitric acid | -1.246 | -1.175 | 19.9 |
| CC(C)(C)CC=NCc1ccccc1 + C (methane) = CC (ethane) + CC(C)CC=NCc1ccccc1 | exchange of groups with methane | 0.212 | 0.143 | -2.4 |
| CC(C)(C)CN=CCBr + ClCl (chlorine) = CC(C)(C)CN=CC(Cl)Br + Cl (hydrogen chloride) | chlorination of a saturated carbon | -1.116 | -1.090 | 18.4 |
| CC(C)(C)CN=CCBr + C (methane) = CC(C)C (isobutane) + CCN=CCBr | exchange of groups with methane | 0.249 | 0.149 | -2.5 |
| CC(C)(C)CN=CCBr + [H][H] (hydrogen) = CC(C)(C)CNCCBr | hydrogenation of the C=N bond | -0.912 | -0.528 | 8.9 |
| CC(C)(C)CN=CCBr + C (methane) = CBr (bromomethane) + CC=NCC(C)(C)C | exchange of groups with methane | 0.117 | 0.040 | -0.7 |
| CC(C)(C)CN=CCC#N + ClCl (chlorine) = CC(C)(C)C(Cl)N=CCC#N + Cl (hydrogen chloride) | chlorination of a saturated carbon | -1.366 | -1.325 | 22.4 |
| CC(C)(C)CN=CCC#N + C (methane) = C#N (hydrogen cyanide) + CCC=NCC(C)(C)C | exchange of groups with methane | 0.328 | 0.307 | -5.2 |
| CC(C)(C)CN=CCC#N + ClCl (chlorine) = CC(C)(CCl)CN=CCC#N + Cl (hydrogen chloride) | chlorination of a saturated carbon | -1.227 | -1.199 | 20.3 |
| CC(C)(C)CN=CCC#N + C (methane) = CC(C)C (isobutane) + CCN=CCC#N | exchange of groups with methane | 0.242 | 0.148 | -2.5 |
| CC(C)(C)CN=CCC(N)=O + [H][H] (hydrogen) = CC(C)(C)CNCCC(N)=O | hydrogenation of the C=N bond | -0.851 | -0.451 | 7.6 |
| CC(C)(C)CN=CCC(N)=O + O (water) = CC(C)(C)CN=CCC(=O)O + N (ammonia) | hydrolysis of the C(=O)-N bond | 0.066 | 0.081 | -1.4 |
| CC(C)(C)CN=CCC(N)=O + ClCl (chlorine) = CC(C)(CCl)CN=CCC(N)=O + Cl (hydrogen chloride) | chlorination of a saturated carbon | -1.277 | -1.230 | 20.8 |
| CC(C)(C)CN=CCC(N)=O + ClCl (chlorine) = CC(C)(C)CN=CC(Cl)C(N)=O + Cl (hydrogen chloride) | chlorination of a saturated carbon | -1.103 | -1.078 | 18.2 |
| CC(C)(C)CN=CCC1CC1 + ClCl (chlorine) = CC(C)(C)CN=CC(Cl)C1CC1 + Cl (hydrogen chloride) | chlorination of a saturated carbon | -1.325 | -1.297 | 21.9 |
| CC(C)(C)CN=CCC1CC1 + [H][H] (hydrogen) = CCCCC=NCC(C)(C)C | opening of the three-membered ring with hydrogen | -1.579 | -1.218 | 20.6 |
| CC(C)(C)CN=CCC1CC1 + C (methane) = CC (ethane) + CC(C)CN=CCC1CC1 | exchange of groups with methane | 0.253 | 0.188 | -3.2 |
| CC(C)(C)CN=CCC1CC1 + [H][H] (hydrogen) = CC(C)CC=NCC(C)(C)C | opening of the three-membered ring with hydrogen | -1.653 | -1.304 | 22.0 |
| CC(C)(C)CN=CCC=O + C#N (hydrogen cyanide) = CC(C)(C)CN=CCC(O)C#N | addition of hydrogen cyanide to the carbonyl group | -0.756 | -0.235 | 4.0 |
| CC(C)(C)CN=CCC=O + CO (methanol) = COC(O)CC=NCC(C)(C)C | addition of methanol to the carbonyl group | -0.533 | 0.020 | -0.3 |
| CC(C)(C)CN=CCC=O + OO (hydrogen peroxide) = CC(C)(C)CN=CCC(=O)O + O (water) | oxidation of the C(=O)-H group with hydrogen peroxide | -3.908 | -3.825 | 64.7 |
| CC(C)(C)CN=CCC=O + [H][H] (hydrogen) = CC(C)(C)CN=CCCO | hydrogenation of the C=O bond | -0.905 | -0.498 | 8.4 |